## Computed bond dissociation enthalpies of CS(=O)(=O)OCCCl (gas phase, 298.15 K, ±0.02 eV)

bond  radicals formed                            bond dissociation enthalpy (eV)
C-S   methyl radical ([CH3]) + O=[S](=O)OCCCl    3.389
O-S   C[S](=O)=O + [O]CCCl                       3.484
C-Cl  [CH2]COS(C)(=O)=O + chlorine atom ([Cl])   3.649
C-O   CS([O])(=O)=O + [CH2]CCl                   3.735
C-C   [CH2]OS(C)(=O)=O + [CH2]Cl                 3.815
C-H   CS(=O)(=O)O[CH]CCl + hydrogen atom ([H])   4.166
C-H   CS(=O)(=O)OC[CH]Cl + hydrogen atom ([H])   4.242
C-H   [CH2]S(=O)(=O)OCCCl + hydrogen atom ([H])  4.562